Bonds broken and formed (calculated, isolated molecules, 298.15 K, bond dissociation enthalpies in kcal/mol, ±0.5 kcal/mol)

C#Cc1cc(C)[nH]n1 + hydrogen fluoride (F) -> C#Cc1cc(CF)[nH]n1 + hydrogen ([H][H]): ΔH 24.3 kcal/mol
  broken: C-H in C#Cc1cc(C)[nH]n1 90.0, F-H in hydrogen fluoride (F) 136.3
  formed: C-F in C#Cc1cc(CF)[nH]n1 97.9, H-H in hydrogen ([H][H]) 104.1